Calculated positions (Å), a relaxed molecule. Atoms in the order of the SMILES, hydrogens last

C[S@@](=O)C(O)(O)CC1CCC1

Bonds of each atom but hydrogen, with their lengths:
C1: S2 1.792, H12 1.089, H13 1.087, H14 1.086
S2: C1 1.792, O3 1.502, C4 1.880
O3: S2 1.502
C4: S2 1.880, O5 1.395, O6 1.380, C7 1.509
O5: C4 1.395, H15 0.965
O6: C4 1.380, H16 0.977
C7: C4 1.509, C8 1.514, H17 1.090, H18 1.093
C8: C7 1.514, C9 1.546, C11 1.545, H19 1.094
C9: C8 1.546, C10 1.543, H20 1.089, H21 1.087
C10: C9 1.543, C11 1.544, H22 1.089, H23 1.088
C11: C8 1.545, C10 1.544, H24 1.088, H25 1.091

Positions:
C1 1.248 -1.247 2.326
S2 1.960 -1.078 0.690
O3 2.728 -2.344 0.441
C4 0.430 -1.462 -0.332
O5 0.835 -1.241 -1.649
O6 0.149 -2.788 -0.075
C7 -0.765 -0.591 -0.031
C8 -0.499 0.897 -0.123
C9 -0.246 1.555 -1.499
C10 -1.069 2.768 -1.018
C11 -1.702 1.851 0.051
H12 0.634 -0.374 2.542
H13 0.666 -2.164 2.364
H14 2.085 -1.293 3.017
H15 1.556 -1.852 -1.842
H16 1.016 -3.228 0.023
H17 -1.136 -0.856 0.959
H18 -1.537 -0.875 -0.750
H19 0.296 1.193 0.568
H20 -0.764 1.004 -2.283
H21 0.786 1.711 -1.804
H22 -0.433 3.525 -0.561
H23 -1.735 3.248 -1.732
H24 -1.893 2.261 1.041
H25 -2.613 1.382 -0.324